**Calculated isomers (gas phase, 298.15 K)**

C11H19NOS (±0.2 kcal/mol)

isomer                                    ΔH relative to the lowest isomer listed (kcal/mol)
C1NC[C@@H]2[C@@H]3CCSC[C@@H]3CC[C@H]2O1   0.0
C1NC[C@@H]2[C@@H]3CCSC[C@H]3CC[C@H]2O1    2.6
C1NC[C@@H]2[C@@H]3CCSC[C@H]3CC[C@@H]2O1   3.2
C1NC[C@@H]2[C@@H]3CCSC[C@@H]3CC[C@@H]2O1  6.9

C8H16O (±0.19 kcal/mol)

isomer                   ΔH relative to the lowest isomer listed (kcal/mol)
CC[C@@H]1CC[C@H](CO)C1   0.0
CC[C@@H]1CC[C@@H](CO)C1  0.1

C10H14O3S (±0.6 kcal/mol)

isomer                           ΔH relative to the lowest isomer listed (kcal/mol)
O=C(Cc1cccs1)C[C@@H](O)CCO       0.0
COc1ccc(C[C@@H](O)[C@H](O)S)cc1  3.9
COCCC(=O)C[C@@H](O)c1cccs1       12.1
COC(Cc1cccs1)(OC)C(C)=O          16.7
COC(S)(COc1ccccc1)OC             23.1
COC(C[C@@H]1CO1)(OC)c1cccs1      43.1